Calculated conformers of CO/C(Cc1ccc([N+](=O)[O-])cc1)=N/CS (gas phase, atoms numbered as in the SMILES, hydrogens last, ±0.1 kcal/mol)

conformer: shape | energy above the lowest (kcal/mol)
1: C1-O2-C3-C4 -179°; O2-C3-C4-C5 99°; C3-C4-C5-C6 -49°; C7-C8-N9-O10 0°; C3-N14-C15-S16 -83° | 0.00
2: C1-O2-C3-C4 177°; O2-C3-C4-C5 -105°; C3-C4-C5-C6 -127°; C7-C8-N9-O10 -180°; C3-N14-C15-S16 -100° | 0.36
3: C1-O2-C3-C4 179°; O2-C3-C4-C5 -95°; C3-C4-C5-C6 -128°; C7-C8-N9-O10 0°; C3-N14-C15-S16 99° | 1.21
4: C1-O2-C3-C4 179°; O2-C3-C4-C5 4°; C3-C4-C5-C6 -92°; C7-C8-N9-O10 -180°; C3-N14-C15-S16 -82° | 1.37
5: C1-O2-C3-C4 -180°; O2-C3-C4-C5 100°; C3-C4-C5-C6 139°; C7-C8-N9-O10 180°; C3-N14-C15-S16 -88° | 1.40